Proton affinities (computed, gas phase, 298.15 K, from a machine-learned potential, ±2 kJ/mol):

**NC1C2CCCC12**

ion formed: atom, proton affinity (kJ/mol)
- [NH3+]C1C2CCCC12: N, 915

**Nc1ccc(C2C3CCCC32)cc1**

- [NH3+]c1ccc(C2C3CCCC32)cc1: N, 900

**O=C(O)C1C2CCCC21**

- OC(=[OH+])C1C2CCCC21: O, 840

**O=CC1C2CCCC12**

- [OH+]=CC1C2CCCC12: O, 853